**Conformers (calculated, gas phase, atoms numbered as in the SMILES, hydrogens last, from a machine-learned potential, ±0.1 kcal/mol)**

NS(=O)(=O)[C@H]1CC[C@](F)(S)O[C@@H]2CNCC[C@H]21:

conformer: shape | relative energy (kcal/mol)
1: H18-N1-S2-O3 -133°; N1-S2-C5-C6 151°; C7-C8-S10-H25 -165°; O11 on C12 equatorial; C5 on C17 equatorial | 0.00
2: H18-N1-S2-O3 2°; N1-S2-C5-C6 36°; C7-C8-S10-H25 -164°; O11 on C12 equatorial; C5 on C17 equatorial | 0.41
3: H18-N1-S2-O3 -124°; N1-S2-C5-C6 36°; C7-C8-S10-H25 60°; O11 on C12 equatorial; C5 on C17 equatorial | 0.91
4: H18-N1-S2-O3 -120°; N1-S2-C5-C6 -88°; C7-C8-S10-H25 59°; O11 on C12 equatorial; C5 on C17 equatorial | 1.26
5: H18-N1-S2-O3 -8°; N1-S2-C5-C6 151°; C7-C8-S10-H25 -83°; O11 on C12 equatorial; C5 on C17 equatorial | 2.06

NS(=O)(=O)[C@H]1CC[C@@](F)(S)O[C@H]2CNCC[C@@H]12:

1: H18-N1-S2-O3 123°; N1-S2-C5-C6 68°; C7-C8-S10-H25 166°; O11 on C12 axial; C5 on C17 equatorial | 0.00
2: H18-N1-S2-O3 -2°; N1-S2-C5-C6 68°; C7-C8-S10-H25 -59°; O11 on C12 axial; C5 on C17 equatorial | 0.34
3: H18-N1-S2-O3 127°; N1-S2-C5-C6 -177°; C7-C8-S10-H25 166°; O11 on C12 axial; C5 on C17 equatorial | 1.14
4: H18-N1-S2-O3 127°; N1-S2-C5-C6 -177°; C7-C8-S10-H25 -59°; O11 on C12 axial; C5 on C17 equatorial | 1.41
5: H18-N1-S2-O3 7°; N1-S2-C5-C6 -52°; C7-C8-S10-H25 78°; O11 on C12 axial; C5 on C17 equatorial | 2.45